A distorted molecule: calculated positions (Å), relaxed positions (Å), forces (eV/Å, ±0.009) and work on the way back, half of force times distance (eV); atoms in the order of the SMILES, hydrogens last

# C=C(CO/C=C/N)OC

20
positions, relaxed positions, forces, work
C 1.854 1.347 -0.429 1.871 1.374 -0.468 2.938 1.141 -1.513 0.070
C 0.743 1.196 0.245 0.747 1.194 0.224 -0.838 -0.906 -0.054 0.000
C -0.157 0.015 0.095 -0.167 0.015 0.092 -0.390 -0.448 0.663 0.001
O 0.386 -0.870 -0.861 0.361 -0.896 -0.838 -0.832 -0.964 0.387 0.027
C -0.394 -2.005 -1.047 -0.380 -2.025 -1.033 0.459 -0.168 -0.315 0.003
C -1.573 -2.310 -0.486 -1.558 -2.327 -0.479 -0.689 -0.474 0.173 -0.001
N -2.338 -3.493 -0.846 -2.321 -3.460 -0.847 0.846 2.768 -0.724 0.053
O 0.211 2.002 1.159 0.228 2.029 1.162 -0.035 1.762 1.026 0.025
C 0.932 3.228 1.424 0.963 3.210 1.415 2.169 -1.999 -0.528 0.054
H 2.523 2.259 -0.340 2.499 2.240 -0.340 -1.060 -1.327 0.024 0.025
H 2.197 0.593 -1.169 2.158 0.622 -1.183 -0.569 0.633 0.813 0.015
H -1.153 0.329 -0.250 -1.155 0.362 -0.228 0.152 0.140 0.169 0.004
H -0.301 -0.449 1.128 -0.282 -0.459 1.073 0.274 0.236 -1.268 0.036
H 0.066 -2.704 -1.763 0.098 -2.681 -1.748 -0.136 0.555 0.379 0.007
H -2.073 -1.664 0.241 -2.042 -1.674 0.230 0.248 -0.271 -0.347 0.007
H -1.799 -4.069 -1.441 -1.812 -4.082 -1.459 0.396 -0.803 -0.498 0.007
H -2.660 -3.972 -0.063 -2.630 -3.984 -0.041 -0.441 -0.925 1.358 0.014
H 0.443 3.744 2.195 0.417 3.749 2.181 -0.864 0.548 0.792 0.007
H 1.031 3.812 0.513 1.038 3.820 0.514 -0.138 0.116 -0.009 0.000
H 1.993 2.962 1.787 1.966 2.973 1.773 -1.492 0.386 -0.528 0.026

Sum of the work: 0.381 eV. Energy above the relaxed shape: 0.387 eV